# Heats of reaction, computed (isolated molecules, 298.15 K, from a machine-learned potential, ±0.7 kcal/mol)

reaction	ΔH (kcal/mol)	ΔG (kcal/mol)	log10 K
CS(=O)(=O)CC=CCS + water (O) ⇌ CS(=O)(=O)CCC(O)CS	-11.9	-0.2	0.1
CN(C)c1cnc(C(F)(F)F)cn1 + nitric acid (O[N+](=O)[O-]) ⇌ CN(C)c1ncc(C(F)(F)F)nc1[N+](=O)[O-] + water (O)	-22.4	-20.3	14.9
c1cc(COC2OCCS2)c2cccnc2c1 + nitric acid (O[N+](=O)[O-]) ⇌ O=[N+]([O-])c1ccc2c(COC3OCCS3)cccc2n1 + water (O)	-29.5	-27.7	20.3
CC(C)COC(=O)CCC(=O)O + methane (C) ⇌ CCCC(=O)OCC(C)C + formic acid (O=CO)	11.0	8.6	-6.3
O=CC1CCN(O)CC1 + hydrogen cyanide (C#N) ⇌ N#CC(O)C1CCN(O)CC1	-13.5	-2.4	1.7
CC(=O)Nc1cncc(S)c1C(=O)Nc1cc[nH]n1 + chlorine (ClCl) ⇌ CC(=O)Nc1cncc(S)c1C(=O)Nc1cc(Cl)[nH]n1 + hydrogen chloride (Cl)	-25.9	-25.2	18.5
NCCCCOO + dimethyl sulfide (CSC) ⇌ NCCCCO + dimethyl sulfoxide (CS(C)=O)	-48.0	-46.1	33.8